# Reaction thermochemistry (calculated, gas phase, 298.15 K, from a machine-learned potential, ±0.7 kcal/mol)

| reaction | type | heat of reaction (kcal/mol) | ΔG (kcal/mol) |
| --- | --- | --- | --- |
| COc1nc(C#N)cs1 + ClCl ⇌ N#Cc1csc(OCCl)n1 + Cl | chlorination of a saturated carbon | -27.4 | -26.8 |
| C#CCOC(=O)CC(C)C + O ⇌ C#CCO + CC(C)CC(=O)O | hydrolysis of the C(=O)-O bond | 3.1 | 1.6 |
| CC(=O)Oc1cccc(C(=O)O)c1 + O ⇌ CC(=O)O + O=C(O)c1cccc(O)c1 | hydrolysis of the C(=O)-O bond | -2.7 | -3.9 |
| COC(=O)CC(=O)C=CCC(=O)O + CO ⇌ COC(=O)CC=CC(=O)CC(=O)OC + O | esterification with methanol | -5.2 | -3.8 |